## Calculated proton affinities (gas phase, 298.15 K, machine-learned potential, ±2 kJ/mol)

### NNc1cccc(S)c1

ion formed	atom	proton affinity (kJ/mol)
N[NH2+]c1cccc(S)c1	N	885
[NH3+]Nc1cccc(S)c1	N	871
NNc1cccc([SH2+])c1	S	817

### Cc1cocc1C(=O)O

ion formed	atom	proton affinity (kJ/mol)
Cc1cocc1C(O)=[OH+]	O	828